# Electron affinities of radicals, computed (isolated molecules, 298.15 K, from a machine-learned potential, ±1.8 kJ/mol)

| radical | anion | electron affinity (kJ/mol) |
| --- | --- | --- |
| CCOC(=O)[CH]N | CCOC(=O)[CH-]N | 94.6 |
| CCOC(=O)C[NH] | CCOC(=O)C[NH-] | 106.3 |